**Electron affinities of radicals, calculated (isolated molecules, 298.15 K, machine-learned potential, ±2 kJ/mol)**

{"radical": "[NH]C1CCC1CC=NO", "anion": "[NH-]C1CCC1CC=NO", "electron_affinity_kj_per_mol": 109.5}
{"radical": "CSC=C[CH]C(N)=O", "anion": "CSC=C[CH-]C(N)=O", "electron_affinity_kj_per_mol": 167.0}
{"radical": "NC1CCC1CC=N[O]", "anion": "NC1CCC1CC=N[O-]", "electron_affinity_kj_per_mol": 172.8}
{"radical": "CC(=N)O[CH]C(=O)O", "anion": "CC(=N)O[CH-]C(=O)O", "electron_affinity_kj_per_mol": 182.4}
{"radical": "C#CCC(=O)N[CH]C=O", "anion": "C#CCC(=O)N[CH-]C=O", "electron_affinity_kj_per_mol": 187.8}
{"radical": "C#C[CH]C(=O)NCC=O", "anion": "C#C[CH-]C(=O)NCC=O", "electron_affinity_kj_per_mol": 210.6}
{"radical": "COOCC(O)CC[O]", "anion": "COOCC(O)CC[O-]", "electron_affinity_kj_per_mol": 257.0}
{"radical": "COOCC([O])CCO", "anion": "COOCC([O-])CCO", "electron_affinity_kj_per_mol": 281.1}
{"radical": "CSC=CCC([NH])=O", "anion": "CSC=CCC([NH-])=O", "electron_affinity_kj_per_mol": 288.8}
{"radical": "C#CCC(=O)[N]CC=O", "anion": "C#CCC(=O)[N-]CC=O", "electron_affinity_kj_per_mol": 323.5}
{"radical": "[C]#CCC(=O)NCC=O", "anion": "[C-]#CCC(=O)NCC=O", "electron_affinity_kj_per_mol": 350.5}
{"radical": "CC(=N)OCC([O])=O", "anion": "CC(=N)OCC(=O)[O-]", "electron_affinity_kj_per_mol": 359.7}